Calculated conformers (gas phase, atoms numbered as in the SMILES, hydrogens last, ±0.1 kcal/mol)

C#COC[C@@H]1CC[C@H](CC)[C@@H](Sc2cocc2P(C)C)[C@@H]1F:

conformer,shape,energy above the lowest (kcal/mol)
1,C2-O3-C4-C5 177°; O3-C4-C5-C6 -63°; C7-C8-C9-C10 -62°; C8-C11-S12-C13 -96°; C11-S12-C13-C14 123°; C4 on C5 axial; C9 on C8 equatorial; S12 on C11 equatorial; F22 on C21 equatorial,0.00
2,C2-O3-C4-C5 -69°; O3-C4-C5-C6 -59°; C7-C8-C9-C10 61°; C8-C11-S12-C13 -98°; C11-S12-C13-C14 123°; C4 on C5 axial; C9 on C8 equatorial; S12 on C11 equatorial; F22 on C21 equatorial,0.51
3,C2-O3-C4-C5 176°; O3-C4-C5-C6 63°; C7-C8-C9-C10 -70°; C8-C11-S12-C13 -133°; C11-S12-C13-C14 -67°; C4 on C5 axial; C9 on C8 equatorial; S12 on C11 equatorial; F22 on C21 equatorial,2.00
4,C2-O3-C4-C5 66°; O3-C4-C5-C6 -161°; C7-C8-C9-C10 61°; C8-C11-S12-C13 75°; C11-S12-C13-C14 90°; C4 on C5 axial; C9 on C8 equatorial; S12 on C11 equatorial; F22 on C21 equatorial,2.01
5,C2-O3-C4-C5 66°; O3-C4-C5-C6 -160°; C7-C8-C9-C10 -70°; C8-C11-S12-C13 80°; C11-S12-C13-C14 93°; C4 on C5 axial; C9 on C8 equatorial; S12 on C11 equatorial; F22 on C21 equatorial,2.54

C#COCC[C@@H](S)Sc1n[nH]c(S)n1:

conformer,shape,energy above the lowest (kcal/mol)
1,C2-O3-C4-C5 -64°; O3-C4-C5-C6 -56°; C4-C5-C6-S7 172°; C5-C6-S7-H21 68°; C5-C6-S8-C9 -54°,0.00
2,C2-O3-C4-C5 66°; O3-C4-C5-C6 59°; C4-C5-C6-S7 62°; C5-C6-S7-H21 68°; C5-C6-S8-C9 -58°,0.01
3,C2-O3-C4-C5 -179°; O3-C4-C5-C6 64°; C4-C5-C6-S7 70°; C5-C6-S7-H21 -169°; C5-C6-S8-C9 75°,0.17
4,C2-O3-C4-C5 -177°; O3-C4-C5-C6 60°; C4-C5-C6-S7 59°; C5-C6-S7-H21 65°; C5-C6-S8-C9 -65°,0.26
5,C2-O3-C4-C5 71°; O3-C4-C5-C6 177°; C4-C5-C6-S7 74°; C5-C6-S7-H21 -172°; C5-C6-S8-C9 76°,0.46

C#COCC[C@@]1(N)C[C@H](Cl)[C@](C)(C(C)(C)C)C1:

conformer,shape,energy above the lowest (kcal/mol)
1,C2-O3-C4-C5 70°; O3-C4-C5-C6 -169°; C4-C5-C6-N7 -57°; C5-C6-N7-H23 -66°; C9-C11-C13-C14 160°,0.00
2,C2-O3-C4-C5 -177°; O3-C4-C5-C6 -174°; C4-C5-C6-N7 -57°; C5-C6-N7-H23 -65°; C9-C11-C13-C14 41°,0.69
3,C2-O3-C4-C5 73°; O3-C4-C5-C6 178°; C4-C5-C6-N7 53°; C5-C6-N7-H23 176°; C9-C11-C13-C14 160°,0.73
4,C2-O3-C4-C5 -177°; O3-C4-C5-C6 74°; C4-C5-C6-N7 56°; C5-C6-N7-H23 73°; C9-C11-C13-C14 50°,1.89
5,C2-O3-C4-C5 174°; O3-C4-C5-C6 -87°; C4-C5-C6-N7 -68°; C5-C6-N7-H23 -67°; C9-C11-C13-C14 -166°,1.89

C#COCC[C@@]1(P(C)C)[C@H](S)[C@@]1(C(=O)CO)C(F)(F)F:

conformer,shape,energy above the lowest (kcal/mol)
1,C2-O3-C4-C5 -70°; O3-C4-C5-C6 168°; C4-C5-C6-P7 -110°; C5-C6-P7-C8 57°; C6-C10-S11-H33 -62°; hydrogen bond O16-H···O14 2.03 Å,0.00
2,C2-O3-C4-C5 71°; O3-C4-C5-C6 -156°; C4-C5-C6-P7 -81°; C5-C6-P7-C8 51°; C6-C10-S11-H33 180°; hydrogen bond O16-H···O14 2.03 Å,0.37
3,C2-O3-C4-C5 -176°; O3-C4-C5-C6 -165°; C4-C5-C6-P7 -67°; C5-C6-P7-C8 -31°; C6-C10-S11-H33 -90°; hydrogen bond O16-H···O14 2.03 Å,0.61
4,C2-O3-C4-C5 -176°; O3-C4-C5-C6 -156°; C4-C5-C6-P7 88°; C5-C6-P7-C8 63°; C6-C10-S11-H33 -97°; hydrogen bond O16-H···O14 2.04 Å,0.62
5,C2-O3-C4-C5 177°; O3-C4-C5-C6 -85°; C4-C5-C6-P7 -96°; C5-C6-P7-C8 49°; C6-C10-S11-H33 -157°,0.89